# Conformers, computed (gas phase, atoms numbered as in the SMILES, hydrogens last, from a machine-learned potential, ±0.1 kcal/mol)

## COc1ccc(C/C=C/[Si](C)(C)C)cc1

conformer	shape	energy above the lowest (kcal/mol)
1	C1-O2-C3-C4 0°; C5-C6-C7-C8 95°; C6-C7-C8-C9 -1°; C8-C9-Si10-C11 122°	0.00
2	C1-O2-C3-C4 -1°; C5-C6-C7-C8 92°; C6-C7-C8-C9 0°; C8-C9-Si10-C11 1°	0.00
3	C1-O2-C3-C4 -1°; C5-C6-C7-C8 -124°; C6-C7-C8-C9 -119°; C8-C9-Si10-C11 120°	0.17
4	C1-O2-C3-C4 0°; C5-C6-C7-C8 -111°; C6-C7-C8-C9 -115°; C8-C9-Si10-C11 126°	0.22
5	C1-O2-C3-C4 179°; C5-C6-C7-C8 112°; C6-C7-C8-C9 119°; C8-C9-Si10-C11 -120°	0.30

## COc1ccc(C/C=C\[Si](C)(C)C)cc1

conformer	shape	energy above the lowest (kcal/mol)
1	C1-O2-C3-C4 0°; C5-C6-C7-C8 120°; C6-C7-C8-C9 121°; C8-C9-Si10-C11 -179°	0.00
2	C1-O2-C3-C4 -1°; C5-C6-C7-C8 -51°; C6-C7-C8-C9 120°; C8-C9-Si10-C11 -179°	0.03
3	C1-O2-C3-C4 -2°; C5-C6-C7-C8 122°; C6-C7-C8-C9 124°; C8-C9-Si10-C11 60°	0.04
4	C1-O2-C3-C4 180°; C5-C6-C7-C8 102°; C6-C7-C8-C9 125°; C8-C9-Si10-C11 -63°	0.28
5	C1-O2-C3-C4 -179°; C5-C6-C7-C8 141°; C6-C7-C8-C9 114°; C8-C9-Si10-C11 -23°	0.81

## COc1ccc(C/C=C\c2ccc(Cl)cc2)cc1

conformer	shape	energy above the lowest (kcal/mol)
1	C1-O2-C3-C4 180°; C5-C6-C7-C8 155°; C6-C7-C8-C9 105°; C8-C9-C10-C11 147°	0.00
2	C1-O2-C3-C4 -180°; C5-C6-C7-C8 -66°; C6-C7-C8-C9 131°; C8-C9-C10-C11 41°	0.57
3	C1-O2-C3-C4 -179°; C5-C6-C7-C8 64°; C6-C7-C8-C9 -136°; C8-C9-C10-C11 -39°	0.58
4	C1-O2-C3-C4 -1°; C5-C6-C7-C8 107°; C6-C7-C8-C9 129°; C8-C9-C10-C11 42°	0.60
5	C1-O2-C3-C4 0°; C5-C6-C7-C8 71°; C6-C7-C8-C9 -124°; C8-C9-C10-C11 136°	0.73

## COc1ccc(C/C=C/c2ccc(F)cc2)cc1

conformer	shape	energy above the lowest (kcal/mol)
1	C1-O2-C3-C4 0°; C5-C6-C7-C8 -121°; C6-C7-C8-C9 -117°; C8-C9-C10-C11 -12°	0.00
2	C1-O2-C3-C4 -180°; C5-C6-C7-C8 84°; C6-C7-C8-C9 -1°; C8-C9-C10-C11 160°	0.00
3	C1-O2-C3-C4 0°; C5-C6-C7-C8 125°; C6-C7-C8-C9 119°; C8-C9-C10-C11 169°	0.05
4	C1-O2-C3-C4 180°; C5-C6-C7-C8 -125°; C6-C7-C8-C9 -119°; C8-C9-C10-C11 -3°	0.10
5	C1-O2-C3-C4 -2°; C5-C6-C7-C8 -49°; C6-C7-C8-C9 116°; C8-C9-C10-C11 164°	0.16